## Calculated interaction energies (gas phase, molecules kept rigid in the shapes that they have in contact, zero with the same shapes far apart, ±0.1 kcal/mol)

### NC/C(F)=N/O and c1ccsc1, C···C

distance (Å)	interaction energy (kcal/mol)
2.84	-2.0
3.04	-4.3
3.24	-4.8
3.44	-4.5
3.64	-3.9
3.94	-3.0
4.24	-2.2
4.74	-1.3
5.24	-0.8
6.24	-0.3
7.24	-0.1
9.24	0.0

### NC(CO)CO and C=O, O···C

distance (Å)	interaction energy (kcal/mol)
2.27	-4.1
2.47	-6.7
2.67	-7.3
2.87	-7.0
3.07	-6.2
3.37	-4.9
3.67	-3.8
4.17	-2.4
4.67	-1.6
5.67	-0.8
6.67	-0.4
8.67	-0.2